**Acidities (computed, gas phase, 298.15 K, machine-learned potential, ±0.02 eV)**

CN(C)c1cccc(C(=O)O)c1

| ion formed | atom | deprotonation enthalpy (eV) |
| --- | --- | --- |
| CN(C)c1cccc(C(=O)[O-])c1 | O | 14.831 |

CCN1CNCC(N)C1

| ion formed | atom | deprotonation enthalpy (eV) |
| --- | --- | --- |
| CCN1C[N-]CC(N)C1 | N | 16.634 |
| CCN1CNCC([NH-])C1 | N | 16.915 |

CCc1ncc(S(C)(=O)=O)cn1

| ion formed | atom | deprotonation enthalpy (eV) |
| --- | --- | --- |
| [CH2-]S(=O)(=O)c1cnc(CC)nc1 | C | 15.414 |